## Computed isomers (isolated molecules, 298.15 K)

### C5H6O3 (±0.016 eV)

isomer: relative enthalpy (eV)
C#CC[C@@H](O)C(=O)O: 0.000
C#CCOC(=O)CO: 0.634
CC#CCC(=O)OO: 2.517
C#CCCC(=O)OO: 2.572
C#CCOOC(C)=O: 3.045

### C16H29NO2S (±0.013 eV)

CN[C@@]12CCC[C@H](C[C@@H]3CC[C@@](S)(CO)C3)[C@@H]1COC2: 0.000
CN[C@@]12CCC[C@@H](C[C@@H]3CC[C@](S)(CO)C3)[C@@H]1COC2: 0.052
CN[C@@]12CCC[C@H](C[C@@H]3CC[C@](S)(CO)C3)[C@H]1COC2: 0.087
CN[C@@]12CCC[C@H](C[C@@H]3CC[C@@](S)(CO)C3)[C@H]1COC2: 0.271

### C9H16F2OSi (±0.01 eV)

C=C(CO/C=C/C(F)F)[Si](C)(C)C: 0.000
C=C(CO/C=C\C(F)F)[Si](C)(C)C: 0.052

### C12H20ClN6O3P (±0.014 eV)

CN([C@@H](Cl)NO)[C@@]1([C@@H](C#N)[C@@H](COP(C)C)c2cnn[nH]2)CO1: 0.000
CN([C@@H](Cl)NO)[C@]1([C@@H](C#N)[C@@H](COP(C)C)c2cnn[nH]2)CO1: 0.015
CN([C@@H](Cl)NO)[C@@]1([C@H](C#N)[C@@H](COP(C)C)c2cnn[nH]2)CO1: 0.046
CN([C@@H](Cl)NO)[C@@]1([C@@H](C#N)[C@H](COP(C)C)c2cnn[nH]2)CO1: 0.047

### C11H10F3NO (±0.011 eV)

NC(=O)C/C=C/c1ccc(C(F)(F)F)cc1: 0.000
NC(=O)C/C=C\c1ccc(C(F)(F)F)cc1: 0.067

### C11H12O3 (±0.01 eV)

C=CCCC(=O)/C=C(\O)c1ccco1: 0.000
C=CCCC(=O)/C=C(/O)c1ccco1: 0.478

### C6H6N2O3 (±0.02 eV)

COc1ncc(C(=O)O)cn1: 0.000
O=C(O)c1nccc(CO)n1: 0.119
COC(=O)c1ncc(O)cn1: 0.694

### C7H11N5O4S (±0.012 eV)

O=S(=O)(N[C@@H]1O[C@H]2CCC[C@H]2O1)c1nnn[nH]1: 0.000
O=S(=O)(N[C@H]1O[C@H]2CCC[C@H]2O1)c1nnn[nH]1: 0.070
O=S(=O)(NC1O[C@@H]2CCC[C@H]2O1)c1nnn[nH]1: 0.750